**Bond lengths and angles (computed, gas phase, atoms numbered as in the SMILES, hydrogens last)**

**CC(C)CNC1C[C@@H]2CCC[C@H]2C1**

bond: length (Å)
C1-C2: 1.523
C2-C3: 1.523
C2-C4: 1.523
C4-N5: 1.456
N5-C6: 1.460
C6-C7: 1.554
C7-C8: 1.519
C8-C9: 1.519
C9-C10: 1.558
C10-C11: 1.558
C11-C12: 1.519
C12-C13: 1.518
C13-C6: 1.557
C12-C8: 1.519

angle: value (degrees)
C1-C2-C3: 110.9
C1-C2-C4: 111.3
C3-C2-C4: 110.0
C2-C4-N5: 111.9
C4-N5-C6: 113.2
N5-C6-C7: 110.0
N5-C6-C13: 110.9
C7-C6-C13: 106.1
C6-C7-C8: 103.5
C7-C8-C9: 125.7
C7-C8-C12: 102.3
C9-C8-C12: 102.7
C8-C9-C10: 102.8
C9-C10-C11: 106.7

**CC(C)CN[C@@H]1C[C@H]2CCC[C@H]2C1**

bond: length (Å)
C1-C2: 1.523
C2-C3: 1.523
C2-C4: 1.523
C4-N5: 1.456
N5-C6: 1.454
C6-C7: 1.526
C7-C8: 1.532
C8-C9: 1.537
C9-C10: 1.526
C10-C11: 1.526
C11-C12: 1.537
C12-C13: 1.533
C13-C6: 1.529
C12-C8: 1.564

angle: value (degrees)
C1-C2-C3: 110.8
C1-C2-C4: 111.4
C3-C2-C4: 109.9
C2-C4-N5: 111.9
C4-N5-C6: 113.3
N5-C6-C7: 112.1
N5-C6-C13: 113.3
C7-C6-C13: 102.4
C6-C7-C8: 104.5
C7-C8-C9: 114.7
C7-C8-C12: 105.3
C9-C8-C12: 105.3
C8-C9-C10: 104.3
C9-C10-C11: 102.1

**CC(C)CN[C@H]1C[C@H]2CCC[C@H]2C1**

bond: length (Å)
C1-C2: 1.523
C2-C3: 1.523
C2-C4: 1.522
C4-N5: 1.456
N5-C6: 1.453
C6-C7: 1.523
C7-C8: 1.534
C8-C9: 1.535
C9-C10: 1.529
C10-C11: 1.529
C11-C12: 1.535
C12-C13: 1.535
C13-C6: 1.526
C12-C8: 1.565

angle: value (degrees)
C1-C2-C3: 110.8
C1-C2-C4: 111.5
C3-C2-C4: 109.8
C2-C4-N5: 112.0
C4-N5-C6: 113.1
N5-C6-C7: 112.4
N5-C6-C13: 113.5
C7-C6-C13: 101.8
C6-C7-C8: 104.8
C7-C8-C9: 114.0
C7-C8-C12: 105.0
C9-C8-C12: 105.5
C8-C9-C10: 104.0
C9-C10-C11: 102.5

**c1ccc(CN[C@@]23CCC[C@@H]2CNCN3)cc1**

bond: length (Å)
C1:C2: 1.388
C2:C3: 1.393
C3:C4: 1.391
C4-C5: 1.508
C5-N6: 1.458
N6-C7: 1.469
C7-C8: 1.528
C8-C9: 1.533
C9-C10: 1.546
C10-C11: 1.536
C11-C12: 1.530
C12-N13: 1.461
N13-C14: 1.447
C14-N15: 1.457
C4:C16: 1.395
C16:C17: 1.388
C17:C1: 1.394
C11-C7: 1.538
N15-C7: 1.462

angle: value (degrees)
C2-C1-C17: 119.7
C1-C2-C3: 119.9
C2-C3-C4: 120.8
C3-C4-C5: 120.9
C3-C4-C16: 118.9
C5-C4-C16: 120.2
C4-C5-N6: 112.5
C5-N6-C7: 116.8
N6-C7-C8: 113.2
N6-C7-C11: 109.0
N6-C7-N15: 116.2
C8-C7-C11: 102.5
C8-C7-N15: 108.0
C11-C7-N15: 106.9

**c1ccc(CN[C@@]23CCC[C@H]2CNCN3)cc1**

bond: length (Å)
C1:C2: 1.393
C2:C3: 1.388
C3:C4: 1.396
C4-C5: 1.503
C5-N6: 1.463
N6-C7: 1.458
C7-C8: 1.524
C8-C9: 1.546
C9-C10: 1.555
C10-C11: 1.523
C11-C12: 1.518
C12-N13: 1.468
N13-C14: 1.459
C14-N15: 1.465
C4:C16: 1.392
C16:C17: 1.393
C17:C1: 1.389
C11-C7: 1.536
N15-C7: 1.464

angle: value (degrees)
C2-C1-C17: 119.7
C1-C2-C3: 120.1
C2-C3-C4: 120.6
C3-C4-C5: 120.5
C3-C4-C16: 118.9
C5-C4-C16: 120.7
C4-C5-N6: 109.4
C5-N6-C7: 115.4
N6-C7-C8: 108.3
N6-C7-C11: 109.0
N6-C7-N15: 111.6
C8-C7-C11: 100.7
C8-C7-N15: 115.3
C11-C7-N15: 111.3

**COc1ccc([C@@H](Cl)Cc2ccccc2)cc1**

bond: length (Å)
C1-O2: 1.414
O2-C3: 1.358
C3:C4: 1.390
C4:C5: 1.396
C5:C6: 1.386
C6-C7: 1.499
C7-Cl8: 1.805
C7-C9: 1.530
C9-C10: 1.504
C10:C11: 1.394
C11:C12: 1.390
C12:C13: 1.391
C13:C14: 1.391
C14:C15: 1.390
C6:C16: 1.399
C16:C17: 1.381
C17:C3: 1.399
C15:C10: 1.395

angle: value (degrees)
C1-O2-C3: 116.8
O2-C3-C4: 124.5
O2-C3-C17: 115.6
C4-C3-C17: 119.8
C3-C4-C5: 119.3
C4-C5-C6: 121.4
C5-C6-C7: 120.1
C5-C6-C16: 118.5
C7-C6-C16: 121.2
C6-C7-Cl8: 110.7
C6-C7-C9: 113.2
Cl8-C7-C9: 108.4
C7-C9-C10: 110.6
C9-C10-C11: 121.1